**Calculated conformers (gas phase, atoms numbered as in the SMILES, hydrogens last, from a machine-learned potential, ±0.004 eV)**

Oc1nccn1/C=N\c1ccc2ccccc2c1

| conformer | shape | relative energy (eV) |
| --- | --- | --- |
| 1 | H19-O1-C2-N3 -1°; C5-N6-C7-N8 -8°; C7-N8-C9-C10 101° | 0.000 |
| 2 | H19-O1-C2-N3 1°; C5-N6-C7-N8 10°; C7-N8-C9-C10 76° | 0.003 |
| 3 | H19-O1-C2-N3 3°; C5-N6-C7-N8 -139°; C7-N8-C9-C10 -132° | 0.151 |
| 4 | H19-O1-C2-N3 -3°; C5-N6-C7-N8 137°; C7-N8-C9-C10 -48° | 0.157 |

CC[Si@](C)([C@H](C=O)S(C)(=O)=O)[C@@H]1C[C@@H](C)[C@H]1F

| conformer | shape | relative energy (eV) |
| --- | --- | --- |
| 1 | C1-C2-Si3-C4 173°; C2-Si3-C5-C6 -173°; Si3-C5-C6-O7 102°; Si3-C5-S8-C9 -171°; C2-Si3-C12-C13 -168° | 0.000 |
| 2 | C1-C2-Si3-C4 -62°; C2-Si3-C5-C6 -154°; Si3-C5-C6-O7 102°; Si3-C5-S8-C9 -164°; C2-Si3-C12-C13 179° | 0.020 |
| 3 | C1-C2-Si3-C4 31°; C2-Si3-C5-C6 169°; Si3-C5-C6-O7 92°; Si3-C5-S8-C9 176°; C2-Si3-C12-C13 44° | 0.024 |
| 4 | C1-C2-Si3-C4 160°; C2-Si3-C5-C6 -162°; Si3-C5-C6-O7 101°; Si3-C5-S8-C9 -166°; C2-Si3-C12-C13 55° | 0.053 |
| 5 | C1-C2-Si3-C4 -159°; C2-Si3-C5-C6 90°; Si3-C5-C6-O7 103°; Si3-C5-S8-C9 -174°; C2-Si3-C12-C13 179° | 0.070 |

CC[Si@](C)([C@H]1C[C@H](C)[C@@H]1F)[C@H](C=O)S(C)(=O)=O

| conformer | shape | relative energy (eV) |
| --- | --- | --- |
| 1 | C1-C2-Si3-C4 -53°; C2-Si3-C5-C6 59°; C2-Si3-C11-C12 169°; Si3-C11-C12-O13 93°; Si3-C11-S14-C15 174° | 0.000 |
| 2 | C1-C2-Si3-C4 -65°; C2-Si3-C5-C6 -160°; C2-Si3-C11-C12 -163°; Si3-C11-C12-O13 94°; Si3-C11-S14-C15 -165° | 0.012 |
| 3 | C1-C2-Si3-C4 158°; C2-Si3-C5-C6 58°; C2-Si3-C11-C12 167°; Si3-C11-C12-O13 92°; Si3-C11-S14-C15 174° | 0.019 |
| 4 | C1-C2-Si3-C4 57°; C2-Si3-C5-C6 -38°; C2-Si3-C11-C12 -81°; Si3-C11-C12-O13 93°; Si3-C11-S14-C15 175° | 0.046 |

CC(C)(C)c1ccnnn1

| conformer | shape | relative energy (eV) |
| --- | --- | --- |
| 1 | C1-C2-C5-C6 0° | 0.000 |
| 2 | C1-C2-C5-C6 -180° | 0.036 |

C/C(=C/N)C1CCC1

| conformer | shape | relative energy (eV) |
| --- | --- | --- |
| 1 | C2-C3-N4-H13 -147°; C1-C2-C5-C6 -32° | 0.000 |
| 2 | C2-C3-N4-H13 -26°; C1-C2-C5-C6 -9° | 0.063 |

CSCC(=O)[C@H](O)C(=O)O

| conformer | shape | relative energy (eV) |
| --- | --- | --- |
| 1 | C1-S2-C3-C4 70°; S2-C3-C4-O5 -93°; C3-C4-C6-O7 -170°; C4-C6-O7-H17 -3°; C4-C6-C8-O9 -62°; hydrogen bond O7-H···O5 1.94 Å; hydrogen bond O10-H···O7 1.90 Å | 0.000 |
| 2 | C1-S2-C3-C4 73°; S2-C3-C4-O5 -97°; C3-C4-C6-O7 8°; C4-C6-O7-H17 -128°; C4-C6-C8-O9 134°; hydrogen bond O7-H···O9 2.02 Å; hydrogen bond O10-H···O5 1.88 Å | 0.038 |
| 3 | C1-S2-C3-C4 -102°; S2-C3-C4-O5 -108°; C3-C4-C6-O7 -175°; C4-C6-O7-H17 0°; C4-C6-C8-O9 -64°; hydrogen bond O7-H···O5 1.92 Å; hydrogen bond O10-H···O7 1.90 Å | 0.058 |
| 4 | C1-S2-C3-C4 68°; S2-C3-C4-O5 -103°; C3-C4-C6-O7 33°; C4-C6-O7-H17 -131°; C4-C6-C8-O9 133°; hydrogen bond O7-H···O9 2.03 Å | 0.114 |
| 5 | C1-S2-C3-C4 -70°; S2-C3-C4-O5 12°; C3-C4-C6-O7 -172°; C4-C6-O7-H17 -3°; C4-C6-C8-O9 -63°; hydrogen bond O7-H···O5 1.93 Å; hydrogen bond O10-H···O7 1.90 Å | 0.124 |